# Computed conformers of O[C@H](c1ccco1)[C@H]1CCC[C@@H]2CCC[C@H]21 (isolated molecules, atoms numbered as in the SMILES, hydrogens last, ±0.4 kJ/mol)

conformer	shape	ΔE (kJ/mol)
1	H17-O1-C2-C3 52°; O1-C2-C3-C4 117°; O1-C2-C8-C9 169°	0.00
2	H17-O1-C2-C3 -53°; O1-C2-C3-C4 -28°; O1-C2-C8-C9 57°	0.93
3	H17-O1-C2-C3 -49°; O1-C2-C3-C4 -36°; O1-C2-C8-C9 166°	1.22
4	H17-O1-C2-C3 -67°; O1-C2-C3-C4 3°; O1-C2-C8-C9 -71°	4.06
5	H17-O1-C2-C3 59°; O1-C2-C3-C4 15°; O1-C2-C8-C9 -63°	4.41